# Bonds broken and formed (calculated, gas phase, 298.15 K, bond dissociation enthalpies in kJ/mol, machine-learned potential, ±2 kJ/mol)

CCC(Cl)C(=O)O + Cl (hydrogen chloride) → CCl (chloromethane) + CC(Cl)C(=O)O
Broken: C-C in CCC(Cl)C(=O)O 377, Cl-H in Cl (hydrogen chloride) 431
Formed: C-Cl in CCl (chloromethane) 350, C-H in CC(Cl)C(=O)O 426
ΔH = 808 - 776 = 32 kJ/mol

O=C(O)C1CC(C(F)(F)F)CO1 + F (hydrogen fluoride) → FC1CC(C(F)(F)F)CO1 + O=CO (formic acid)
Broken: C-C in O=C(O)C1CC(C(F)(F)F)CO1 360, F-H in F (hydrogen fluoride) 570
Formed: C-F in FC1CC(C(F)(F)F)CO1 493, C-H in O=CO (formic acid) 412
ΔH = 930 - 905 = 25 kJ/mol